One bond to hydrogen stretched or pressed, calculated positions (Å) and forces (eV/Å, ±0.009). Atoms in the order of the SMILES, hydrogens last

molecule,bond,relaxed length (Å),length (Å),"force on H, away from its neighbour (eV/Å)",energy above the relaxed shape (eV)
O[C@H]1N[C@@H]1CCl,C4–H10,1.082,0.995,3.826,0.151

# O[C@H]1N[C@@H]1CCl

Positions:
O1 2.262 -0.061 0.723
C2 1.132 0.156 -0.041
N3 0.499 -1.014 -0.600
C4 -0.225 -0.221 0.416
C5 -1.388 0.614 0.001
Cl6 -2.795 -0.402 -0.447
H7 2.338 -1.013 0.835
H8 1.237 1.043 -0.653
H9 0.126 -0.853 -1.528
H10 -0.313 -0.690 1.289
H11 -1.151 1.215 -0.875
H12 -1.717 1.263 0.806

Forces:
O1 0.008 0.006 0.023
C2 -0.019 0.016 -0.087
N3 0.027 -0.008 -0.015
C4 0.279 1.758 -3.201
C5 0.028 0.055 -0.109
Cl6 0.012 -0.007 0.003
H7 0.002 -0.012 -0.003
H8 0.008 -0.004 0.003
H9 0.007 0.011 -0.015
H10 -0.317 -1.816 3.353
H11 -0.023 -0.014 0.033
H12 -0.011 0.016 0.015